Calculated reaction thermochemistry (isolated molecules, 298.15 K, ±0.03 eV)

| reaction | type | reaction enthalpy (eV) | ΔG (eV) |
| --- | --- | --- | --- |
| Nc1ccnc(N)n1 + chlorine (ClCl) -> Nc1ncc(Cl)c(N)n1 + hydrogen chloride (Cl) | chlorination of the aromatic ring | -1.246 | -1.229 |
| Nc1ccnc(O)n1 + nitric acid (O[N+](=O)[O-]) -> Nc1cc([N+](=O)[O-])nc(O)n1 + water (O) | nitration of the aromatic ring with nitric acid | -1.197 | -1.147 |
| Nc1ccnc(S)n1 + nitric acid (O[N+](=O)[O-]) -> Nc1nc(S)ncc1[N+](=O)[O-] + water (O) | nitration of the aromatic ring with nitric acid | -1.322 | -1.255 |
| Nc1nccc(CO)n1 + nitric acid (O[N+](=O)[O-]) -> Nc1nc(CO)cc([N+](=O)[O-])n1 + water (O) | nitration of the aromatic ring with nitric acid | -1.183 | -1.143 |
| O=C(O)c1ncccn1 + nitric acid (O[N+](=O)[O-]) -> O=C(O)c1ncc([N+](=O)[O-])cn1 + water (O) | nitration of the aromatic ring with nitric acid | -1.024 | -0.973 |
| O=Cc1nccc(F)n1 + hydrogen peroxide (OO) -> O=C(O)c1nccc(F)n1 + water (O) | oxidation of the C(=O)-H group with hydrogen peroxide | -3.747 | -3.672 |
| O=[N+]([O-])c1ccncn1 + nitric acid (O[N+](=O)[O-]) -> O=[N+]([O-])c1ccnc([N+](=O)[O-])n1 + water (O) | nitration of the aromatic ring with nitric acid | -0.906 | -0.848 |
| O=[N+]([O-])c1ncccn1 + nitric acid (O[N+](=O)[O-]) -> O=[N+]([O-])c1ccnc([N+](=O)[O-])n1 + water (O) | nitration of the aromatic ring with nitric acid | -1.008 | -0.968 |